# Calculated weakest bonds (isolated molecules, 298.15 K, ±0.5 kcal/mol)

molecule: weakest bond; bond dissociation enthalpy (kcal/mol)
C#Cc1ccc(OOC)cc1: O-O; 16.0
CC(OO)[N+](=O)[O-]: O-O; 46.9